## Bond dissociation enthalpy by substituent, computed (gas phase, 298.15 K, ±2 kJ/mol)

| substituent | molecule | product | bond dissociation enthalpy (kJ/mol) |
| --- | --- | --- | --- |
| trifluoromethoxy | CC(=O)NCCOC(F)(F)F | CC(=O)NC[CH]OC(F)(F)F + [H] | 420 |
| phenyl | CC(=O)NCCc1ccccc1 | CC(=O)NC[CH]c1ccccc1 + [H] | 387 |
| vinyl | C=CCCNC(C)=O | C=C[CH]CNC(C)=O + [H] | 365 |
| 2-oxopropyl | CC(=O)CCCNC(C)=O | CC(=O)C[CH]CNC(C)=O + [H] | 415 |
| 2-hydroxyethyl | CC(=O)NCCCCO | CC(=O)NC[CH]CCO + [H] | 415 |
| nitrosooxy | CC(=O)NCCON=O | CC(=O)NC[CH]ON=O + [H] | 411 |
| azido | CC(=O)NCCN=[N+]=[N-] | CC(=O)NC[CH]N=[N+]=[N-] + [H] | 387 |
| hydroxymethyl | CC(=O)NCCCO | CC(=O)NC[CH]CO + [H] | 408 |
| H | CCNC(C)=O | [CH2]CNC(C)=O + [H] | 427 |
| sulfooxy | CC(=O)NCCOS(=O)(=O)O | CC(=O)NC[CH]OS(=O)(=O)O + [H] | 404 |
| allyl | C=CCCCNC(C)=O | C=CC[CH]CNC(C)=O + [H] | 417 |
| dimethoxyphosphoryloxy | COP(=O)(OC)OCCNC(C)=O | COP(=O)(OC)O[CH]CNC(C)=O + [H] | 416 |

| substituent | molecule | product | bond dissociation enthalpy (kJ/mol) |
| --- | --- | --- | --- |
| 4-methylphenyl | CSC(O)(O)Cc1ccc(C)cc1 | CS[C](O)Cc1ccc(C)cc1 + [OH] | 401 |
| 4-methoxyphenyl | COc1ccc(CC(O)(O)SC)cc1 | COc1ccc(C[C](O)SC)cc1 + [OH] | 399 |
| methylthio | CSCC(O)(O)SC | CSC[C](O)SC + [OH] | 408 |
| methoxy | COCC(O)(O)SC | COC[C](O)SC + [OH] | 399 |
| cyclopropyl | CSC(O)(O)CC1CC1 | CS[C](O)CC1CC1 + [OH] | 403 |
| H | CSC(C)(O)O | CS[C](C)O + [OH] | 397 |